Isomers of C6H8F2O2, calculated (gas phase, 298.15 K, machine-learned potential, ±0.02 eV)

{"isomer": "CC#CCC(O)(O)C(F)F", "delta_h_relative_to_the_lowest_isomer_listed_ev": 0.000}
{"isomer": "C#CCC(O)(O)CC(F)F", "delta_h_relative_to_the_lowest_isomer_listed_ev": 0.025}
{"isomer": "C#CCCC(O)(O)C(F)F", "delta_h_relative_to_the_lowest_isomer_listed_ev": 0.139}
{"isomer": "C#CC[C@](O)(OC)C(F)F", "delta_h_relative_to_the_lowest_isomer_listed_ev": 0.736}